**Computed reaction enthalpies from bond strengths (gas phase, 298.15 K, bond dissociation enthalpies in kJ/mol, from a machine-learned potential, ±2 kJ/mol)**

C=CC(C)(C)Cc1ccccc1 + O → C=CC(C)(C)O + Cc1ccccc1; broken C-C in C=CC(C)(C)Cc1ccccc1 254.0, O-H in O 496.4; formed C-O in C=CC(C)(C)O 341.4, C-H in Cc1ccccc1 374.7; ΔH 750.4 - 716.1 = 34.3 kJ/mol

C=CCC(C)(C)C(C)=O + BrBr → C=CCC(C)(C)Br + CC(=O)Br; broken C-C in C=CCC(C)(C)C(C)=O 335.1, Br-Br in BrBr 192.5; formed C-Br in C=CCC(C)(C)Br 298.5, C-Br in CC(=O)Br 290.0; ΔH 527.6 - 588.5 = -60.9 kJ/mol

C=CCC(C)(C)C(N)=O + S → C=CS + CC(C)(C)C(N)=O; broken C-C in C=CCC(C)(C)C(N)=O 420.0, S-H in S 380.5; formed C-S in C=CS 360.7, C-H in CC(C)(C)C(N)=O 420.5; ΔH 800.5 - 781.2 = 19.3 kJ/mol

C=CCC(C)(C)N(C)C + BrBr → C=CBr + CN(C)C(C)(C)CBr; broken C-C in C=CCC(C)(C)N(C)C 419.1, Br-Br in BrBr 192.5; formed C-Br in C=CBr 333.9, C-Br in CN(C)C(C)(C)CBr 294.9; ΔH 611.6 - 628.8 = -17.2 kJ/mol

C=CCC(C)(C)NC(C)=O + BrBr → C=CCC(C)(Br)NC(C)=O + CBr; broken C-C in C=CCC(C)(C)NC(C)=O 351.9, Br-Br in BrBr 192.5; formed C-Br in C=CCC(C)(Br)NC(C)=O 272.8, C-Br in CBr 293.5; ΔH 544.4 - 566.3 = -21.9 kJ/mol

C=CCC(C)(C)OC + C → CC + C=CCC(C)(C)O; broken C-O in C=CCC(C)(C)OC 345.1, C-H in C 438.0; formed C-C in CC 376.5, O-H in C=CCC(C)(C)O 448.6; ΔH 783.1 - 825.1 = -42.0 kJ/mol